Reaction energies, computed (isolated molecules, 298.15 K, ±0.03 eV):

reaction: reaction enthalpy (eV), Gibbs energy of reaction (eV)
COC(C)=NCC(N)=O + C (methane) -> CC (ethane) + COC=NCC(N)=O: 0.358, 0.330
COC(C)=NCC(N)=O + ClCl (chlorine) -> CC(=NCC(N)=O)OCCl + Cl (hydrogen chloride): -1.280, -1.248
COC(C)=NCC(N)=O + [H][H] (hydrogen) -> COC(C)NCC(N)=O: -0.508, -0.118
COC(C)=NCC(N)=O + ClCl (chlorine) -> COC(C)=NC(Cl)C(N)=O + Cl (hydrogen chloride): -1.210, -1.173